# Conformers (calculated, isolated molecules, atoms numbered as in the SMILES, hydrogens last, ±0.4 kJ/mol)

## CC(C)OC(=O)CC1CC1

| conformer | shape | relative energy (kJ/mol) |
| --- | --- | --- |
| 1 | C1-C2-O4-C5 157°; C2-O4-C5-O6 -3°; O4-C5-C7-C8 -101°; C5-C7-C8-C9 81° | 0.00 |
| 2 | C1-C2-O4-C5 82°; C2-O4-C5-O6 0°; O4-C5-C7-C8 174°; C5-C7-C8-C9 -88° | 0.05 |
| 3 | C1-C2-O4-C5 158°; C2-O4-C5-O6 -3°; O4-C5-C7-C8 -93°; C5-C7-C8-C9 83° | 0.07 |
| 4 | C1-C2-O4-C5 81°; C2-O4-C5-O6 0°; O4-C5-C7-C8 -106°; C5-C7-C8-C9 153° | 0.66 |
| 5 | C1-C2-O4-C5 160°; C2-O4-C5-O6 -1°; O4-C5-C7-C8 -48°; C5-C7-C8-C9 -80° | 0.91 |

## CC(C)OC(=O)CC1CCC1

| conformer | shape | relative energy (kJ/mol) |
| --- | --- | --- |
| 1 | C1-C2-O4-C5 -82°; C2-O4-C5-O6 -1°; O4-C5-C7-C8 -178°; C5-C7-C8-C9 69° | 0.00 |
| 2 | C1-C2-O4-C5 158°; C2-O4-C5-O6 -1°; O4-C5-C7-C8 176°; C5-C7-C8-C9 -70° | 0.04 |
| 3 | C1-C2-O4-C5 -80°; C2-O4-C5-O6 0°; O4-C5-C7-C8 -139°; C5-C7-C8-C9 174° | 0.72 |
| 4 | C1-C2-O4-C5 158°; C2-O4-C5-O6 -3°; O4-C5-C7-C8 -77°; C5-C7-C8-C9 -168° | 0.79 |
| 5 | C1-C2-O4-C5 157°; C2-O4-C5-O6 -1°; O4-C5-C7-C8 -98°; C5-C7-C8-C9 -56° | 2.38 |

## CC(C)OC(=O)CCC#N

| conformer | shape | relative energy (kJ/mol) |
| --- | --- | --- |
| 1 | C1-C2-O4-C5 -81°; C2-O4-C5-O6 -1°; O4-C5-C7-C8 179°; C5-C7-C8-C9 179° | 0.00 |
| 2 | C1-C2-O4-C5 158°; C2-O4-C5-O6 -1°; O4-C5-C7-C8 -155°; C5-C7-C8-C9 68° | 1.90 |
| 3 | C1-C2-O4-C5 -82°; C2-O4-C5-O6 -1°; O4-C5-C7-C8 156°; C5-C7-C8-C9 -69° | 2.33 |
| 4 | C1-C2-O4-C5 79°; C2-O4-C5-O6 5°; O4-C5-C7-C8 24°; C5-C7-C8-C9 59° | 4.49 |

## CC(C)OC(=O)CCC(=O)O

| conformer | shape | relative energy (kJ/mol) |
| --- | --- | --- |
| 1 | C1-C2-O4-C5 -157°; C2-O4-C5-O6 2°; O4-C5-C7-C8 166°; C5-C7-C8-C9 -67°; C7-C8-C9-O10 -10° | 0.00 |
| 2 | C1-C2-O4-C5 -81°; C2-O4-C5-O6 -1°; O4-C5-C7-C8 166°; C5-C7-C8-C9 -68°; C7-C8-C9-O10 -10° | 0.57 |
| 3 | C1-C2-O4-C5 -157°; C2-O4-C5-O6 1°; O4-C5-C7-C8 -177°; C5-C7-C8-C9 -178°; C7-C8-C9-O10 4° | 4.17 |
| 4 | C1-C2-O4-C5 -81°; C2-O4-C5-O6 -4°; O4-C5-C7-C8 -26°; C5-C7-C8-C9 -60°; C7-C8-C9-O10 -4° | 4.67 |
| 5 | C1-C2-O4-C5 -155°; C2-O4-C5-O6 -3°; O4-C5-C7-C8 -24°; C5-C7-C8-C9 -61°; C7-C8-C9-O10 -5° | 5.44 |

## CC(C)OC(=O)CCCl

| conformer | shape | relative energy (kJ/mol) |
| --- | --- | --- |
| 1 | C1-C2-O4-C5 -81°; C2-O4-C5-O6 -1°; O4-C5-C7-C8 179°; C5-C7-C8-Cl9 180° | 0.00 |
| 2 | C1-C2-O4-C5 157°; C2-O4-C5-O6 -1°; O4-C5-C7-C8 -143°; C5-C7-C8-Cl9 68° | 0.05 |
| 3 | C1-C2-O4-C5 -83°; C2-O4-C5-O6 -1°; O4-C5-C7-C8 141°; C5-C7-C8-Cl9 -69° | 0.64 |
| 4 | C1-C2-O4-C5 -81°; C2-O4-C5-O6 -5°; O4-C5-C7-C8 -47°; C5-C7-C8-Cl9 -60° | 1.85 |

## CC(C)OC(=O)CCl

| conformer | shape | relative energy (kJ/mol) |
| --- | --- | --- |
| 1 | C1-C2-O4-C5 157°; C2-O4-C5-O6 -1°; O4-C5-C7-Cl8 178° | 0.00 |
| 2 | C1-C2-O4-C5 -79°; C2-O4-C5-O6 -4°; O4-C5-C7-Cl8 -71° | 0.18 |
| 3 | C1-C2-O4-C5 64°; C2-O4-C5-O6 0°; O4-C5-C7-Cl8 180° | 9.77 |
| 4 | C1-C2-O4-C5 -62°; C2-O4-C5-O6 -4°; O4-C5-C7-Cl8 -70° | 10.35 |